Computed enthalpies of isomers of C14H20N4O2S2 (isolated molecules, 298.15 K, ±0.3 kcal/mol)

isomer	relative enthalpy (kcal/mol)
CN(c1ncccc1NCC(=O)O)[C@@]12NCS[C@@H]1CCCS2	0.0
CN(c1ncccc1NCC(=O)O)[C@@]12NCS[C@H]1CCCS2	1.7